# Enthalpies of homolysis of C=CC=CNCC=C (calculated, gas phase, 298.15 K, from a machine-learned potential, ±0.5 kcal/mol)

{"bond": "C-C", "radicals_formed": "[CH]=C + [CH]=CNCC=C", "enthalpy_of_homolysis_kcal_per_mol": 117.5}
{"bond": "C-H", "radicals_formed": "[CH]=CC=CNCC=C + [H]", "enthalpy_of_homolysis_kcal_per_mol": 111.8}
{"bond": "C-H", "radicals_formed": "[CH]=CCNC=CC=C + [H]", "enthalpy_of_homolysis_kcal_per_mol": 111.4}
{"bond": "C-H", "radicals_formed": "C=[C]CNC=CC=C + [H]", "enthalpy_of_homolysis_kcal_per_mol": 108.5}
{"bond": "C-H", "radicals_formed": "C=CC=[C]NCC=C + [H]", "enthalpy_of_homolysis_kcal_per_mol": 107.0}
{"bond": "C-H", "radicals_formed": "C=C[C]=CNCC=C + [H]", "enthalpy_of_homolysis_kcal_per_mol": 106.5}
{"bond": "C-N", "radicals_formed": "[CH]=CC=C + C=CC[NH]", "enthalpy_of_homolysis_kcal_per_mol": 101.4}
{"bond": "C-H", "radicals_formed": "C=[C]C=CNCC=C + [H]", "enthalpy_of_homolysis_kcal_per_mol": 99.5}
{"bond": "C-C", "radicals_formed": "[CH2]NC=CC=C + [CH]=C", "enthalpy_of_homolysis_kcal_per_mol": 91.0}
{"bond": "N-H", "radicals_formed": "C=CC=C[N]CC=C + [H]", "enthalpy_of_homolysis_kcal_per_mol": 79.5}
{"bond": "C-H", "radicals_formed": "C=C[CH]NC=CC=C + [H]", "enthalpy_of_homolysis_kcal_per_mol": 77.0}
{"bond": "C-N", "radicals_formed": "C=CC=C[NH] + [CH2]C=C", "enthalpy_of_homolysis_kcal_per_mol": 50.2}